**Computed bond dissociation enthalpies (isolated molecules, 298.15 K, some bonds left out, machine-learned potential, ±1.8 kJ/mol)**

CCCC=S:

bond,radicals formed,bond dissociation enthalpy (kJ/mol)
C-C,[CH3] + [CH2]CC=S,375.7
C-C,[CH2]C + [CH2]C=S,289.7
C-C,[CH2]CC + [CH]=S,355.3
C-H,[CH2]CCC=S + [H],424.8
C-H,C[CH]CC=S + [H],410.0
C-H,CC[CH]C=S + [H],327.4
C-H,CCC[C]=S + [H],382.7

CN(C)CC=S:

bond,radicals formed,bond dissociation enthalpy (kJ/mol)
C-N,[CH3] + C[N]CC=S,330.6
C-N,C[N]C + [CH2]C=S,248.8
C-C,[CH2]N(C)C + [CH]=S,319.6
C-H,[CH2]N(C)CC=S + [H],389.6
C-H,CN(C)[CH]C=S + [H],273.4
C-H,CN(C)C[C]=S + [H],381.2

COC(=O)C(C)=S:

bond,radicals formed,bond dissociation enthalpy (kJ/mol)
C-O,[CH3] + CC(=S)C([O])=O,349.6
C-C,CO[C]=O + C[C]=S,343.6
C-C,COC(=O)[C]=S + [CH3],349.0
C-H,[CH2]OC(=O)C(C)=S + [H],414.8
C-H,[CH2]C(=S)C(=O)OC + [H],343.2

COC(=O)CC(=S)S:

bond,radicals formed,bond dissociation enthalpy (kJ/mol)
C-O,[CH3] + [O]C(=O)CC(=S)S,374.1
C-O,C[O] + O=[C]CC(=S)S,418.0
C-C,CO[C]=O + [CH2]C(=S)S,323.4
C-C,[CH2]C(=O)OC + S=[C]S,312.2
C-S,COC(=O)C[C]=S + [SH],314.4
C-H,[CH2]OC(=O)CC(=S)S + [H],418.5
C-H,COC(=O)[CH]C(=S)S + [H],347.3
S-H,COC(=O)CC([S])=S + [H],330.9

COC(=O)CC=S:

bond,radicals formed,bond dissociation enthalpy (kJ/mol)
C-O,[CH3] + [O]C(=O)CC=S,373.8
C-O,C[O] + O=[C]CC=S,418.9
C-C,CO[C]=O + [CH2]C=S,303.3
C-C,[CH2]C(=O)OC + [CH]=S,334.0
C-H,[CH2]OC(=O)CC=S + [H],417.6
C-H,COC(=O)[CH]C=S + [H],330.5
C-H,COC(=O)C[C]=S + [H],390.5

COC(=S)CBr:

bond,radicals formed,bond dissociation enthalpy (kJ/mol)
C-O,[CH3] + [O]C(=S)CBr,259.5
C-O,C[O] + S=[C]CBr,402.5
C-C,CO[C]=S + [CH2]Br,363.0
C-Br,[CH2]C(=S)OC + [Br],240.0
C-H,[CH2]OC(=S)CBr + [H],416.0
C-H,COC(=S)[CH]Br + [H],363.3